Reaction enthalpies from bond strengths, calculated (isolated molecules, 298.15 K, bond dissociation enthalpies in kJ/mol, from a machine-learned potential, ±2 kJ/mol)

CCc1ccnc(CO)n1 + Br → OCc1nccc(Br)n1 + CC: ΔH 37.8 kJ/mol
  broken: C-C in CCc1ccnc(CO)n1 417.0, Br-H in Br 364.7
  formed: C-Br in OCc1nccc(Br)n1 321.1, C-H in CC 422.8